# Bond lengths and angles of CC(=O)[C@@]12CCC[C@@]1(C#CC1CCC1)CNCN2 (calculated, isolated molecules, atoms numbered as in the SMILES, hydrogens last)

bond: length (Å)
C1-C2: 1.517
C2=O3: 1.211
C2-C4: 1.545
C4-C5: 1.531
C5-C6: 1.550
C6-C7: 1.554
C7-C8: 1.537
C8-C9: 1.473
C9#C10: 1.209
C10-C11: 1.453
C11-C12: 1.552
C12-C13: 1.543
C13-C14: 1.543
C8-C15: 1.535
C15-N16: 1.466
N16-C17: 1.445
C17-N18: 1.476
C8-C4: 1.550
C14-C11: 1.551
N18-C4: 1.455

angle: value (degrees)
C1-C2-O3: 119.7
C1-C2-C4: 115.5
O3-C2-C4: 124.8
C2-C4-C5: 106.4
C2-C4-C8: 113.9
C2-C4-N18: 110.1
C5-C4-C8: 101.3
C5-C4-N18: 117.3
C8-C4-N18: 107.8
C4-C5-C6: 103.6
C5-C6-C7: 106.9
C6-C7-C8: 103.7
C7-C8-C9: 107.6
C7-C8-C15: 120.7